Tautomers, calculated (isolated molecules, 298.15 K, from a machine-learned potential, ±3 kJ/mol)

tautomer A: tautomer B | ΔH (A to B) (kJ/mol) | ΔG (A to B) (kJ/mol)
O=C(O)c1cccc(C(O)=CC(F)(F)F)c1: O=C(O)c1cccc(C(=O)CC(F)(F)F)c1 | -36 | -37